**Computed bonds broken and formed (isolated molecules, 298.15 K, bond dissociation enthalpies in kJ/mol, from a machine-learned potential, ±1.9 kJ/mol)**

C=Cc1ncn[nH]1 + S → C=CS + c1nc[nH]n1; broken C-C in C=Cc1ncn[nH]1 517.9, S-H in S 380.5; formed C-S in C=CS 360.7, C-H in c1nc[nH]n1 495.6; ΔH 898.4 - 856.3 = 42.1 kJ/mol

O=P(O)(O)CCF + [H][H] → CF + CP(=O)(O)O; broken C-C in O=P(O)(O)CCF 385.1, H-H in [H][H] 435.4; formed C-H in CF 422.7, C-H in CP(=O)(O)O 434.6; ΔH 820.5 - 857.3 = -36.8 kJ/mol

CC(O)CO + CCl → C + OCC(O)CCl; broken H-C in CC(O)CO 427.2, C-Cl in CCl 349.7; formed H-C in C 438.0, C-Cl in OCC(O)CCl 359.2; ΔH 776.9 - 797.2 = -20.3 kJ/mol

COCC(=O)CCC=O + C → COC + CC(=O)CCC=O; broken O-C in COCC(=O)CCC=O 329.1, C-H in C 438.0; formed O-C in COC 349.5, C-H in CC(=O)CCC=O 404.9; ΔH 767.1 - 754.4 = 12.7 kJ/mol

OCC1COO1 + CCl → CC1COO1 + OCCl; broken C-C in OCC1COO1 365.1, C-Cl in CCl 349.7; formed C-C in CC1COO1 374.5, C-Cl in OCCl 348.1; ΔH 714.8 - 722.6 = -7.8 kJ/mol

CC(=O)NC(C)CBr + Cl → CC(=O)NC(C)CCl + Br; broken C-Br in CC(=O)NC(C)CBr 303.8, Cl-H in Cl 431.1; formed C-Cl in CC(=O)NC(C)CCl 360.6, Br-H in Br 364.7; ΔH 734.9 - 725.3 = 9.6 kJ/mol